Calculated positions (Å) and forces (kJ/mol/Å, ±0.9), distorted molecules. Atoms in the order of the SMILES, hydrogens last

## CC(=O)C/C=C\[SiH3]

Energy above the relaxed shape: 24.2 kJ/mol

Positions:
C1 1.754 -0.655 1.309
C2 1.740 0.634 0.473
O3 2.785 1.160 0.168
C4 0.409 1.201 -0.003
C5 0.026 0.536 -1.295
C6 -1.036 -0.261 -1.477
Si7 -2.297 -0.713 -0.184
H8 1.205 -0.401 2.256
H9 1.046 -1.363 0.798
H10 2.671 -1.019 1.459
H11 0.548 2.270 -0.164
H12 -0.358 1.046 0.756
H13 0.701 0.732 -2.122
H14 -1.172 -0.667 -2.474
H15 -3.209 0.415 0.093
H16 -3.088 -1.857 -0.669
H17 -1.646 -1.091 1.087

Forces:
C1 -554.9 190.0 -75.8
C2 71.9 -64.5 35.9
O3 -0.5 25.4 -14.9
C4 -2.6 -21.2 14.8
C5 0.8 0.5 -0.1
C6 0.3 1.4 2.1
Si7 -0.6 0.3 0.0
H8 70.3 -32.0 -54.2
H9 83.7 29.9 41.6
H10 327.8 -125.9 50.4
H11 3.5 -2.8 2.7
H12 -0.6 0.9 -0.8
H13 0.5 -0.4 0.0
H14 -0.1 -1.1 -1.8
H15 0.0 0.4 0.0
H16 -0.5 -0.6 -0.5
H17 0.8 -0.4 0.6

## S=CCc1ccc(Cl)cc1

Energy above the relaxed shape: 172.3 kJ/mol

Positions:
S1 -0.437 -2.330 3.170
C2 0.453 -1.438 2.202
C3 0.172 0.068 1.971
C4 0.032 0.259 0.446
C5 -1.236 -0.013 -0.201
C6 -1.365 0.106 -1.535
C7 -0.358 0.613 -2.325
Cl8 -0.503 0.753 -4.064
C9 0.878 0.800 -1.741
C10 1.040 0.708 -0.407
H11 1.329 -1.880 1.679
H12 -0.545 0.363 2.394
H13 1.084 0.560 2.224
H14 -2.039 -0.429 0.480
H15 -2.414 -0.213 -2.008
H16 1.717 1.163 -2.398
H17 1.981 0.856 0.006

Forces:
S1 -56.7 -74.7 58.0
C2 40.8 127.6 -47.9
C3 1033.3 -547.9 -785.7
C4 -197.4 15.3 -76.5
C5 118.3 -76.2 383.4
C6 -406.7 -61.0 -247.5
C7 63.6 -68.3 -58.5
Cl8 -15.8 -0.2 60.4
C9 92.2 155.3 -284.7
C10 -73.5 -108.5 198.7
H11 -55.6 48.8 20.7
H12 -982.2 391.8 613.8
H13 49.2 61.1 55.3
H14 75.2 55.6 -117.4
H15 244.5 86.4 86.6
H16 -88.2 -50.8 81.6
H17 159.0 45.8 59.7

## CC#C[C@@H](O)/C=C/C(=O)[S@](C)=O

Energy above the relaxed shape: 39.6 kJ/mol

Positions:
C1 -0.351 3.623 -1.294
C2 -0.384 2.204 -1.639
C3 -0.393 1.053 -1.976
C4 -0.393 -0.358 -2.295
O5 0.470 -0.611 -3.478
C6 0.009 -1.217 -1.182
C7 0.237 -0.823 0.065
C8 0.699 -1.748 1.092
O9 0.756 -2.951 1.045
S10 1.095 -0.956 2.750
C11 -0.199 -1.844 3.583
O12 0.706 0.456 2.643
H13 -1.253 4.078 -1.475
H14 0.391 4.178 -1.852
H15 -0.037 3.728 -0.224
H16 -1.364 -0.676 -2.619
H17 1.298 -0.245 -3.302
H18 0.125 -2.268 -1.386
H19 0.203 0.269 0.334
H20 -0.088 -2.872 3.480
H21 -1.181 -1.537 3.189
H22 -0.178 -1.587 4.649

Forces:
C1 233.3 -97.1 144.5
C2 16.2 87.9 -10.4
C3 -18.9 -28.4 4.3
C4 109.5 35.4 -172.0
O5 -281.1 -92.1 58.0
C6 36.5 -101.6 61.0
C7 48.8 209.8 45.8
C8 -51.4 -52.5 78.7
O9 19.7 5.3 -31.1
S10 55.8 -45.0 -55.6
C11 -130.1 164.0 68.0
O12 -20.2 74.9 16.1
H13 -215.0 96.0 -14.1
H14 25.9 -15.6 -32.9
H15 -54.3 -0.7 -77.8
H16 -56.6 -9.6 -32.8
H17 193.4 93.1 54.0
H18 -4.2 -24.4 -29.6
H19 -7.8 -128.7 -15.2
H20 41.5 -176.9 -32.0
H21 39.6 -1.4 1.2
H22 19.3 7.4 -28.3

## C#CC/C=C/C(=O)OC

Energy above the relaxed shape: 24.6 kJ/mol

Positions:
C1 1.384 -3.418 -0.251
C2 1.282 -2.615 0.642
C3 1.208 -1.588 1.631
C4 0.496 -0.345 1.305
C5 0.052 -0.057 0.082
C6 -0.577 1.254 -0.178
O7 -0.740 2.132 0.633
O8 -0.960 1.354 -1.463
C9 -1.585 2.597 -1.794
H10 1.479 -4.132 -1.029
H11 0.582 -2.069 2.536
H12 2.139 -1.409 2.122
H13 0.382 0.403 2.080
H14 0.130 -0.756 -0.739
H15 -0.902 3.423 -1.614
H16 -2.480 2.741 -1.196
H17 -1.834 2.527 -2.846

Forces:
C1 -2.5 -0.1 5.1
C2 35.5 -28.6 -101.4
C3 -218.2 -144.3 320.8
C4 12.6 62.3 -69.4
C5 -17.5 14.6 -5.0
C6 -10.0 -10.5 -2.4
O7 1.0 4.3 3.8
O8 -0.7 2.6 -0.7
C9 2.5 -1.6 -3.4
H10 -2.8 -5.6 0.6
H11 111.9 85.6 -157.5
H12 80.7 25.2 2.1
H13 3.6 -8.8 4.1
H14 4.9 4.0 1.0
H15 0.1 0.7 -0.1
H16 -1.9 0.2 1.8
H17 0.5 0.1 0.5

## O=C/C=C/[C@@H](O)C(=O)O

Energy above the relaxed shape: 446.9 kJ/mol

Positions:
O1 0.222 3.133 -2.529
C2 -0.051 2.609 -1.370
C3 -0.183 0.952 -1.328
C4 -0.419 0.562 0.021
C5 -0.617 -0.833 0.391
O6 -0.587 -1.642 -1.154
C7 0.554 -1.481 1.147
O8 1.217 -2.420 0.704
O9 0.612 -0.811 2.386
H10 -0.001 3.255 -0.280
H11 -0.339 0.478 -2.089
H12 -0.149 1.067 0.968
H13 -1.579 -1.017 0.948
H14 -0.192 -2.438 -1.030
H15 1.406 -1.523 2.779

Forces:
O1 -148.4 -164.3 535.2
C2 215.0 -18.7 -350.6
C3 36.9 896.6 1292.7
C4 158.8 9.5 -250.5
C5 -0.6 -346.1 -339.6
O6 -258.3 529.8 256.3
C7 -76.1 0.1 -81.1
O8 -106.5 232.5 210.2
O9 416.9 -508.4 -39.3
H10 -34.3 -169.8 -283.5
H11 -146.6 -508.8 -798.0
H12 -41.2 92.3 -106.7
H13 84.3 -10.3 -80.9
H14 183.8 -346.1 107.3
H15 -283.8 311.7 -71.2

## N#C[C@@H]1CC(=O)OC1=O

Energy above the relaxed shape: 243.5 kJ/mol

Positions:
N1 -0.086 1.088 -2.834
C2 0.214 0.753 -1.767
C3 0.485 0.078 -0.482
C4 -0.329 -0.937 -0.067
C5 -0.516 -0.835 1.416
O6 -0.940 -1.492 2.117
O7 -0.146 0.542 1.688
C8 0.283 1.210 0.624
O9 0.439 2.358 0.617
H10 1.668 0.046 -0.388
H11 -1.304 -0.984 -0.672
H12 0.312 -2.023 -0.226

Forces:
N1 9.6 23.4 15.6
C2 -12.3 -112.4 -13.9
C3 517.6 738.6 -134.8
C4 -105.9 -788.9 -90.8
C5 595.1 1166.0 -1212.7
O6 -657.6 -1076.0 1202.5
O7 -41.9 -57.8 214.7
C8 -61.9 -298.7 -44.1
O9 69.3 250.0 -54.9
H10 -217.6 -78.4 -30.4
H11 126.6 -16.2 122.4
H12 -221.0 250.4 26.5